# Bond dissociation enthalpy by substituent (computed, gas phase, 298.15 K, from a machine-learned potential, ±0.4 kcal/mol)

substituent      molecule                    product                               bond dissociation enthalpy (kcal/mol)
vinyl            C=CCNS(=O)(=O)CBr           [CH2]C=C + [NH]S(=O)(=O)CBr           76.2
ethynyl          C#CCNS(=O)(=O)CBr           C#C[CH2] + [NH]S(=O)(=O)CBr           77.9
formyl           O=CCNS(=O)(=O)CBr           [CH2]C=O + [NH]S(=O)(=O)CBr           83.4
mercapto         O=S(=O)(CBr)NCS             [NH]S(=O)(=O)CBr + [CH2]S             84.5
dimethylamino    CN(C)CNS(=O)(=O)CBr         [CH2]N(C)C + [NH]S(=O)(=O)CBr         85.6
carboxy          O=C(O)CNS(=O)(=O)CBr        [CH2]C(=O)O + [NH]S(=O)(=O)CBr        85.7
acetyl           CC(=O)CNS(=O)(=O)CBr        [CH2]C(C)=O + [NH]S(=O)(=O)CBr        85.8
amino            NCNS(=O)(=O)CBr             [CH2]N + [NH]S(=O)(=O)CBr             86.4
carbamoyl        NC(=O)CNS(=O)(=O)CBr        [CH2]C(N)=O + [NH]S(=O)(=O)CBr        87.8
acetamido        CC(=O)NCNS(=O)(=O)CBr       [CH2]NC(C)=O + [NH]S(=O)(=O)CBr       89.2
H                CNS(=O)(=O)CBr              [CH3] + [NH]S(=O)(=O)CBr              89.9
nitro            O=[N+]([O-])CNS(=O)(=O)CBr  [CH2][N+](=O)[O-] + [NH]S(=O)(=O)CBr  90.7
trifluoromethyl  O=S(=O)(CBr)NCC(F)(F)F      [NH]S(=O)(=O)CBr + [CH2]C(F)(F)F      91.0
methyl           CCNS(=O)(=O)CBr             [CH2]C + [NH]S(=O)(=O)CBr             91.0
methoxy          COCNS(=O)(=O)CBr            [CH2]OC + [NH]S(=O)(=O)CBr            91.9
isopropyl        CC(C)CNS(=O)(=O)CBr         [CH2]C(C)C + [NH]S(=O)(=O)CBr         92.0
hydroxymethyl    O=S(=O)(CBr)NCCO            [NH]S(=O)(=O)CBr + [CH2]CO            92.6
hydroxy          O=S(=O)(CBr)NCO             [NH]S(=O)(=O)CBr + [CH2]O             92.6
methylsulfonyl   CS(=O)(=O)CNS(=O)(=O)CBr    [CH2]S(C)(=O)=O + [NH]S(=O)(=O)CBr    92.9
aminomethyl      NCCNS(=O)(=O)CBr            [CH2]CN + [NH]S(=O)(=O)CBr            93.8

substituent     molecule                  product                      bond dissociation enthalpy (kcal/mol)
aminomethyl     CN(CCN)C(=O)CN            C[N]CCN + NC[C]=O            89.6
carbamoyl       CN(CC(N)=O)C(=O)CN        C[N]CC(N)=O + NC[C]=O        89.6
methyl          CCN(C)C(=O)CN             CC[N]C + NC[C]=O             89.7
hydroxymethyl   CN(CCO)C(=O)CN            C[N]CCO + NC[C]=O            89.8
H               CN(C)C(=O)CN              C[N]C + NC[C]=O              89.8
ethyl           CCCN(C)C(=O)CN            CCC[N]C + NC[C]=O            89.9
cyclopropyl     CN(CC1CC1)C(=O)CN         C[N]CC1CC1 + NC[C]=O         90.2
dimethylamino   CN(C)CN(C)C(=O)CN         C[N]CN(C)C + NC[C]=O         90.3
carboxy         CN(CC(=O)O)C(=O)CN        C[N]CC(=O)O + NC[C]=O        90.4
cyano           CN(CC#N)C(=O)CN           C[N]CC#N + NC[C]=O           90.5
ethynyl         C#CCN(C)C(=O)CN           C#CC[N]C + NC[C]=O           90.8
methoxy         COCN(C)C(=O)CN            C[N]COC + NC[C]=O            90.9
methylthio      CSCN(C)C(=O)CN            C[N]CSC + NC[C]=O            90.9
acetyl          CC(=O)CN(C)C(=O)CN        C[N]CC(C)=O + NC[C]=O        91.3
methylsulfonyl  CN(CS(C)(=O)=O)C(=O)CN    C[N]CS(C)(=O)=O + NC[C]=O    91.4
chloro          CN(CCl)C(=O)CN            C[N]CCl + NC[C]=O            91.6
benzyl          CN(CCc1ccccc1)C(=O)CN     C[N]CCc1ccccc1 + NC[C]=O     91.9
4-aminophenyl   CN(Cc1ccc(N)cc1)C(=O)CN   C[N]Cc1ccc(N)cc1 + NC[C]=O   92.2
hydroxy         CN(CO)C(=O)CN             C[N]CO + NC[C]=O             92.4
nitro           CN(C[N+](=O)[O-])C(=O)CN  C[N]C[N+](=O)[O-] + NC[C]=O  94.0

substituent       molecule                    product                              bond dissociation enthalpy (kcal/mol)
cyclopropyl       NC(O)(C[SiH3])C1CC1         NC(O)([CH][SiH3])C1CC1 + [H]         97.6
4-methoxyphenyl   COc1ccc(C(N)(O)C[SiH3])cc1  COc1ccc(C(N)(O)[CH][SiH3])cc1 + [H]  98.1
H                 NC(O)C[SiH3]                NC(O)[CH][SiH3] + [H]                98.4
chloro            NC(O)(Cl)C[SiH3]            NC(O)(Cl)[CH][SiH3] + [H]            98.9
carbamoyl         NC(=O)C(N)(O)C[SiH3]        NC(=O)C(N)(O)[CH][SiH3] + [H]        99.1
trifluoromethoxy  NC(O)(C[SiH3])OC(F)(F)F     NC(O)([CH][SiH3])OC(F)(F)F + [H]     99.5